Calculated bond strengths (isolated molecules, 298.15 K, some bonds left out, machine-learned potential, ±0.5 kcal/mol)

CC(C)c1cnnc(OCOB(O)Cc2nnon2)n1:

bond: radicals formed; bond dissociation enthalpy (kcal/mol)
- C-C: [CH3] + C[CH]c1cnnc(OCOB(O)Cc2nnon2)n1; 77.3
- C-C: C[CH]C + OB(Cc1nnon1)OCOc1n[c]cnn1; 98.4
- C-O: CC(C)c1cnn[c]n1 + [O]COB(O)Cc1nnon1; 105.0
- C-O: CC(C)c1cnnc([O])n1 + [CH2]OB(O)Cc1nnon1; 76.4
- C-O: [CH2]Oc1nncc(C(C)C)n1 + [O]B(O)Cc1nnon1; 95.8
- B-O: CC(C)c1cnnc(OC[O])n1 + O[B]Cc1nnon1; 136.0
- B-O: CC(C)c1cnnc(OCO[B]Cc2nnon2)n1 + [OH]; 149.1
- C-B: CC(C)c1cnnc(OCO[B]O)n1 + [CH2]c1nnon1; 98.7
- C-C: [CH2]B(O)OCOc1nncc(C(C)C)n1 + [c]1nnon1; 114.3
- C-H: [CH2]C(C)c1cnnc(OCOB(O)Cc2nnon2)n1 + [H]; 102.4
- C-H: C[C](C)c1cnnc(OCOB(O)Cc2nnon2)n1 + [H]; 86.3
- C-H: CC(C)c1[c]nnc(OCOB(O)Cc2nnon2)n1 + [H]; 110.2
- C-H: CC(C)c1cnnc(O[CH]OB(O)Cc2nnon2)n1 + [H]; 98.4
- O-H: CC(C)c1cnnc(OCOB([O])Cc2nnon2)n1 + [H]; 115.1
- C-H: CC(C)c1cnnc(OCOB(O)[CH]c2nnon2)n1 + [H]; 91.5

CC(C)c1cnncn1:

- C-C: [CH3] + C[CH]c1cnncn1; 76.7
- C-C: C[CH]C + [c]1cnncn1; 97.5
- C-H: [CH2]C(C)c1cnncn1 + [H]; 102.4
- C-H: CC(C)c1[c]nncn1 + [H]; 108.0
- C-H: CC(C)c1cnn[c]n1 + [H]; 109.7

CC(C)c1cnnnc1:

- C-C: [CH3] + C[CH]c1cnnnc1; 76.6
- C-C: C[CH]C + [c]1cnnnc1; 100.9
- C-H: [CH2]C(C)c1cnnnc1 + [H]; 101.9
- C-H: C[C](C)c1cnnnc1 + [H]; 85.7
- C-H: CC(C)c1[c]nnnc1 + [H]; 105.9

CC(C)c1cnno1:

- C-C: [CH3] + C[CH]c1cnno1; 76.8
- C-H: [CH2]C(C)c1cnno1 + [H]; 102.9
- C-H: C[C](C)c1cnno1 + [H]; 85.0
- C-H: CC(C)c1[c]nno1 + [H]; 121.7